**Enthalpies of isomers, calculated (isolated molecules, 298.15 K, ±0.3 kcal/mol)**

C12H12F3N

isomer,enthalpy above the lowest of these (kcal/mol)
CC/N=C/C=C/c1ccc(C(F)(F)F)cc1,0.0
CC/N=C/C=C\c1ccc(C(F)(F)F)cc1,3.1
CC/N=C\C=C\c1ccc(C(F)(F)F)cc1,4.0
CC/N=C\C=C/c1ccc(C(F)(F)F)cc1,6.9

C5H9BrO3

isomer,enthalpy above the lowest of these (kcal/mol)
CO[C@H](Br)CCC(=O)O,0.0
CC(=O)OC[C@H](Br)CO,0.4
COC(=O)C[C@H](O)CBr,1.8
COCCC(=O)[C@H](O)Br,21.9
COC[C@H](O)C(=O)CBr,26.5

C6H5F3O2

isomer,enthalpy above the lowest of these (kcal/mol)
O=C/C=C/C(=O)CC(F)(F)F,0.0
O=C/C=C\C(=O)CC(F)(F)F,2.6